Conformers, calculated (isolated molecules, atoms numbered as in the SMILES, hydrogens last, machine-learned potential, ±0.1 kcal/mol)

COc1ccc(/C=C\CCN)cc1:

conformer: shape | ΔE (kcal/mol)
1: C1-O2-C3-C4 180°; C5-C6-C7-C8 -142°; C7-C8-C9-C10 -115°; C8-C9-C10-N11 64°; C9-C10-N11-H25 179° | 0.00
2: C1-O2-C3-C4 -180°; C5-C6-C7-C8 -133°; C7-C8-C9-C10 112°; C8-C9-C10-N11 -65°; C9-C10-N11-H25 55° | 1.05
3: C1-O2-C3-C4 -179°; C5-C6-C7-C8 -47°; C7-C8-C9-C10 -108°; C8-C9-C10-N11 65°; C9-C10-N11-H25 61° | 1.08
4: C1-O2-C3-C4 -180°; C5-C6-C7-C8 -141°; C7-C8-C9-C10 -107°; C8-C9-C10-N11 -179°; C9-C10-N11-H25 -58° | 1.36
5: C1-O2-C3-C4 -179°; C5-C6-C7-C8 -40°; C7-C8-C9-C10 108°; C8-C9-C10-N11 179°; C9-C10-N11-H25 58° | 1.39

COc1ccc(/C=C/CCO)cc1:

1: C1-O2-C3-C4 179°; C5-C6-C7-C8 -4°; C7-C8-C9-C10 106°; C8-C9-C10-O11 -64°; C9-C10-O11-H25 50° | 0.00
2: C1-O2-C3-C4 -1°; C5-C6-C7-C8 -6°; C7-C8-C9-C10 -106°; C8-C9-C10-O11 64°; C9-C10-O11-H25 -50° | 0.24

COc1ccc(/C=C\COC(F)(F)F)cc1:

1: C1-O2-C3-C4 -179°; C5-C6-C7-C8 144°; C7-C8-C9-O10 99°; C8-C9-O10-C11 178°; C9-O10-C11-F12 -59° | 0.00
2: C1-O2-C3-C4 -180°; C5-C6-C7-C8 -38°; C7-C8-C9-O10 100°; C8-C9-O10-C11 179°; C9-O10-C11-F12 61° | 0.23
3: C1-O2-C3-C4 0°; C5-C6-C7-C8 -146°; C7-C8-C9-O10 145°; C8-C9-O10-C11 178°; C9-O10-C11-F12 -61° | 0.43
4: C1-O2-C3-C4 0°; C5-C6-C7-C8 -144°; C7-C8-C9-O10 -95°; C8-C9-O10-C11 -94°; C9-O10-C11-F12 -66° | 0.72

COc1ccc(/C=C/C[SiH3])cc1:

1: C1-O2-C3-C4 -180°; C5-C6-C7-C8 -14°; C7-C8-C9-Si10 -110° | 0.00
2: C1-O2-C3-C4 1°; C5-C6-C7-C8 -4°; C7-C8-C9-Si10 -106° | 0.17
3: C1-O2-C3-C4 -180°; C5-C6-C7-C8 -172°; C7-C8-C9-Si10 -107° | 0.20
4: C1-O2-C3-C4 0°; C5-C6-C7-C8 172°; C7-C8-C9-Si10 0° | 1.44

COc1ccc(/C=C\C[SiH3])cc1:

1: C1-O2-C3-C4 -179°; C5-C6-C7-C8 -141°; C7-C8-C9-Si10 -108° | 0.00
2: C1-O2-C3-C4 1°; C5-C6-C7-C8 -141°; C7-C8-C9-Si10 -108° | 0.06
3: C1-O2-C3-C4 -1°; C5-C6-C7-C8 134°; C7-C8-C9-Si10 -108° | 0.89
4: C1-O2-C3-C4 -180°; C5-C6-C7-C8 -129°; C7-C8-C9-Si10 101° | 0.93
5: C1-O2-C3-C4 0°; C5-C6-C7-C8 -129°; C7-C8-C9-Si10 100° | 0.94

COc1ccc(C/C=C/C(C)(C)C)cc1:

1: C1-O2-C3-C4 -180°; C5-C6-C7-C8 -54°; C6-C7-C8-C9 117°; C8-C9-C10-C11 121° | 0.00
2: C1-O2-C3-C4 -1°; C5-C6-C7-C8 -90°; C6-C7-C8-C9 0°; C8-C9-C10-C11 0° | 0.06
3: C1-O2-C3-C4 180°; C5-C6-C7-C8 -75°; C6-C7-C8-C9 119°; C8-C9-C10-C11 0° | 0.14
4: C1-O2-C3-C4 -180°; C5-C6-C7-C8 -114°; C6-C7-C8-C9 -119°; C8-C9-C10-C11 121° | 0.16
5: C1-O2-C3-C4 180°; C5-C6-C7-C8 126°; C6-C7-C8-C9 122°; C8-C9-C10-C11 4° | 0.16